## Calculated conformers (gas phase, atoms numbered as in the SMILES, hydrogens last, from a machine-learned potential, ±0.004 eV)

### C=CC[C@H]1C=C[C@H](C2CCC2)C=C1

| conformer | shape | relative energy (eV) |
| --- | --- | --- |
| 1 | C1-C2-C3-C4 -118°; C2-C3-C4-C5 66°; C6-C7-C8-C9 170° | 0.000 |
| 2 | C1-C2-C3-C4 -123°; C2-C3-C4-C5 -64°; C6-C7-C8-C9 65° | 0.013 |
| 3 | C1-C2-C3-C4 111°; C2-C3-C4-C5 61°; C6-C7-C8-C9 66° | 0.021 |
| 4 | C1-C2-C3-C4 118°; C2-C3-C4-C5 171°; C6-C7-C8-C9 -176° | 0.030 |
| 5 | C1-C2-C3-C4 -117°; C2-C3-C4-C5 65°; C6-C7-C8-C9 -176° | 0.031 |

### COc1nnn(CBr)c1C(=O)c1nc2ccncc2[nH]1

| conformer | shape | relative energy (eV) |
| --- | --- | --- |
| 1 | C1-O2-C3-N4 -3°; N5-N6-C7-Br8 101°; N6-C9-C10-O11 -24°; C9-C10-C12-N13 -15° | 0.000 |
| 2 | C1-O2-C3-N4 3°; N5-N6-C7-Br8 111°; N6-C9-C10-O11 150°; C9-C10-C12-N13 -11° | 0.009 |
| 3 | C1-O2-C3-N4 2°; N5-N6-C7-Br8 90°; N6-C9-C10-O11 17°; C9-C10-C12-N13 21° | 0.049 |

### BrCCc1ccco1

| conformer | shape | relative energy (eV) |
| --- | --- | --- |
| 1 | Br1-C2-C3-C4 180°; C2-C3-C4-C5 108° | 0.000 |
| 2 | Br1-C2-C3-C4 -66°; C2-C3-C4-C5 119° | 0.009 |
| 3 | Br1-C2-C3-C4 64°; C2-C3-C4-C5 75° | 0.071 |

### CS(=O)(=O)c1cc2onnc2cc1[C@@H](O)[C@@H]1C[C@@H]2CCCO[C@@H]2N1

| conformer | shape | relative energy (eV) |
| --- | --- | --- |
| 1 | C1-S2-C5-C6 103°; C12-C13-C14-O15 -29°; C13-C14-O15-H31 161°; C13-C14-C16-C17 -63°; C17 on C18 axial; N24 on C23 equatorial; hydrogen bond O15-H···O22 2.23 Å; hydrogen bond O15-H···N24 2.27 Å | 0.000 |
| 2 | C1-S2-C5-C6 -3°; C12-C13-C14-O15 -29°; C13-C14-O15-H31 163°; C13-C14-C16-C17 -61°; C17 on C18 axial; N24 on C23 equatorial; hydrogen bond O15-H···N24 2.22 Å | 0.165 |
| 3 | C1-S2-C5-C6 -99°; C12-C13-C14-O15 139°; C13-C14-O15-H31 79°; C13-C14-C16-C17 81°; C17 on C18 axial; N24 on C23 equatorial; hydrogen bond O15-H···O3 1.84 Å | 0.213 |
| 4 | C1-S2-C5-C6 119°; C12-C13-C14-O15 160°; C13-C14-O15-H31 -39°; C13-C14-C16-C17 173°; C17 on C18 axial; N24 on C23 equatorial; hydrogen bond O15-H···O4 1.91 Å | 0.308 |

### CS(=O)(=O)c1cc2onnc2cc1[C@@H](O)[C@@H]1C[C@@H]2CCCO[C@H]2N1

| conformer | shape | relative energy (eV) |
| --- | --- | --- |
| 1 | C1-S2-C5-C6 94°; C12-C13-C14-O15 110°; C13-C14-O15-H31 68°; C13-C14-C16-C17 161°; C17 on C18 equatorial; N24 on C23 equatorial; hydrogen bond O15-H···O4 1.87 Å | 0.000 |
| 2 | C1-S2-C5-C6 112°; C12-C13-C14-O15 -91°; C13-C14-O15-H31 60°; C13-C14-C16-C17 173°; C17 on C18 equatorial; N24 on C23 equatorial | 0.072 |
| 3 | C1-S2-C5-C6 -106°; C12-C13-C14-O15 148°; C13-C14-O15-H31 142°; C13-C14-C16-C17 -25°; C17 on C18 equatorial; N24 on C23 equatorial; hydrogen bond O15-H···N24 1.85 Å | 0.078 |
| 4 | C1-S2-C5-C6 87°; C12-C13-C14-O15 115°; C13-C14-O15-H31 69°; C13-C14-C16-C17 172°; C17 on C18 equatorial; N24 on C23 equatorial; hydrogen bond O15-H···O4 1.86 Å | 0.121 |
| 5 | C1-S2-C5-C6 -4°; C12-C13-C14-O15 -35°; C13-C14-O15-H31 -75°; C13-C14-C16-C17 -67°; C17 on C18 equatorial; N24 on C23 equatorial | 0.180 |

### CS(=O)(=O)c1cc2onnc2cc1[C@@H](O)[C@@H]1C[C@H]2CCCO[C@H]2N1

| conformer | shape | relative energy (eV) |
| --- | --- | --- |
| 1 | C1-S2-C5-C6 -98°; C12-C13-C14-O15 141°; C13-C14-O15-H31 83°; C13-C14-C16-C17 171°; hydrogen bond O15-H···O3 1.91 Å | 0.000 |
| 2 | C1-S2-C5-C6 94°; C12-C13-C14-O15 110°; C13-C14-O15-H31 68°; C13-C14-C16-C17 162°; C17 on C18 axial; N24 on C23 equatorial; hydrogen bond O15-H···O3 1.87 Å | 0.003 |
| 3 | C1-S2-C5-C6 107°; C12-C13-C14-O15 -46°; C13-C14-O15-H31 86°; C13-C14-C16-C17 47°; hydrogen bond O15-H···N24 2.12 Å | 0.006 |
| 4 | C1-S2-C5-C6 88°; C12-C13-C14-O15 -118°; C13-C14-O15-H31 -101°; C13-C14-C16-C17 178°; C17 on C18 axial; N24 on C23 equatorial; hydrogen bond O15-H···O3 2.05 Å | 0.103 |
| 5 | C1-S2-C5-C6 121°; C12-C13-C14-O15 155°; C13-C14-O15-H31 -35°; C13-C14-C16-C17 175°; hydrogen bond O15-H···O4 1.94 Å | 0.129 |